Calculated reaction thermochemistry (isolated molecules, 298.15 K, machine-learned potential, ±3 kJ/mol)

| reaction | type | reaction enthalpy (kJ/mol) |
| --- | --- | --- |
| CSCC(C)(S)CCl + Cl -> CSCC(C)(C)S + ClCl | reverse of the chlorination of a saturated carbon | 120.1 |
| CS(=O)CC(C)(C)S + O -> CSCC(C)(C)S + OO | reverse of the oxidation of the sulfur atom with hydrogen peroxide | 216.2 |
| CC + CSCC(C)S -> CSCC(C)(C)S + C | reverse of the exchange of groups with methane | -20.3 |
| CC(C)(C)S + CSC -> CSCC(C)(C)S + C | reverse of the exchange of groups with methane | -13.8 |
| CC(C)(S)CSCCl + Cl -> CSCC(C)(C)S + ClCl | reverse of the chlorination of a saturated carbon | 116.3 |
| C=CC(CC(=O)OC)=NO + O -> C=CC(=O)CC(=O)OC + NO | reverse of the oxime formation | 52.8 |
| COC(=O)CC(=O)CCCl -> C=CC(=O)CC(=O)OC + Cl | reverse of the addition of hydrogen chloride to the C=C bond | 59.1 |
| C=CC(=O)CC(=O)O + CO -> C=CC(=O)CC(=O)OC + O | reverse of the hydrolysis of the C(=O)-O bond | -20.9 |
| C=CC(O)(CC(=O)OC)OC -> C=CC(=O)CC(=O)OC + CO | reverse of the addition of methanol to the carbonyl group | 49.3 |
| C=CC(O)(O)CC(=O)OC -> C=CC(=O)CC(=O)OC + O | reverse of the hydration of the carbonyl group | 31.9 |
| C=CC(=O)C(Cl)C(=O)OC + Cl -> C=CC(=O)CC(=O)OC + ClCl | reverse of the chlorination of a saturated carbon | 97.2 |
| COC(=O)CC(=O)C(C)O -> C=CC(=O)CC(=O)OC + O | reverse of the addition of water to the C=C bond | 54.5 |
| C=CC(C)=O + COC(C)=O -> C=CC(=O)CC(=O)OC + C | reverse of the exchange of groups with methane | 0.7 |
| NCC(Cl)CC(=O)CC=O -> NCC=CC(=O)CC=O + Cl | reverse of the addition of hydrogen chloride to the C=C bond | 60.9 |
| NCC=CC(CC=O)=NO + O -> NCC=CC(=O)CC=O + NO | reverse of the oxime formation | 50.4 |
| NCC1CC=CCC1C(=O)CC=O -> NCC=CC(=O)CC=O + C=CC=C | reverse of the Diels-Alder reaction with 1,3-butadiene | 166.7 |
| CN=C(C=CCN)CC=O + O -> NCC=CC(=O)CC=O + CN | reverse of the imine formation with methylamine | 3.2 |
| N#CC(O)(C=CCN)CC=O -> NCC=CC(=O)CC=O + C#N | reverse of the addition of hydrogen cyanide to the carbonyl group | 40.1 |
| NCCC(Cl)C(=O)CC=O -> NCC=CC(=O)CC=O + Cl | reverse of the addition of hydrogen chloride to the C=C bond | 57.2 |
| NCC(Br)C(Br)C(=O)CC=O -> NCC=CC(=O)CC=O + BrBr | reverse of the addition of bromine to the C=C bond | 103.2 |
| NCC=CC(=O)CCO -> NCC=CC(=O)CC=O + [H][H] | reverse of the hydrogenation of the C=O bond | 85.8 |